Calculated vibrations (isolated molecules, harmonic)

CS[C@@H]1CC[C@H](Br)[C@H](C(=O)O)C1, C8H13BrO2S

Frequencies (harmonic, cm-1): 46, 59, 67, 94, 120, 144, 166, 192, 238, 305, 309, 320, 363, 420, 434, 504, 509, 584, 630, 680, 735, 743, 793, 818, 883, 929, 944, 950, 974, 982, 1025, 1072, 1082, 1102, 1138, 1153, 1193, 1199, 1230, 1261, 1283, 1297, 1321, 1338, 1354, 1360, 1375, 1386, 1389, 1415, 1476, 1482, 1488, 1494, 1502, 1822, 3001, 3004, 3016, 3043, 3047, 3066, 3098, 3100, 3117, 3131, 3138, 3146, 3774
Zero-point energy: 537 kJ/mol
Entropy at 298.15 K (vibrations below 60 cm^-1 counted as 60): 484.7 J/(mol K)
Rotational constants (GHz): 0.847, 0.396, 0.320

COC(=O)c1ccc(B(O)O)c(NN)c1, C8H11BN2O4

Frequencies (harmonic, cm-1): 36, 46, 58, 112, 116, 128, 163, 180, 209, 232, 256, 265, 271, 341, 370, 416, 439, 485, 508, 527, 560, 566, 586, 620, 658, 672, 743, 760, 782, 811, 843, 906, 941, 956, 966, 995, 1039, 1045, 1084, 1130, 1150, 1172, 1186, 1223, 1275, 1286, 1309, 1324, 1333, 1379, 1401, 1469, 1480, 1496, 1503, 1508, 1565, 1618, 1664, 1693, 1781, 3065, 3146, 3151, 3178, 3229, 3243, 3478, 3583, 3589, 3849, 3894
Zero-point energy: 533 kJ/mol
Entropy at 298.15 K (vibrations below 60 cm^-1 counted as 60): 509.9 J/(mol K)
Rotational constants (GHz): 1.120, 0.323, 0.253